Isomers (computed, gas phase, 298.15 K, from a machine-learned potential, ±0.2 kcal/mol)

**C3H3ClF3NO**

isomer: relative enthalpy (kcal/mol)
O/N=C(\Cl)CC(F)(F)F: 0.0
O/N=C(/Cl)CC(F)(F)F: 2.4

**C13H14F3N**

N[C@@H]1C=CCC[C@H]1c1ccc(C(F)(F)F)cc1: 0.0
N[C@@H]1C=CCC[C@@H]1c1ccc(C(F)(F)F)cc1: 0.7

**C9H16O2Si**

C=C(CO/C=C/C=O)[Si](C)(C)C: 0.0
C=C(CO/C=C\C=O)[Si](C)(C)C: 2.5

**C15H18N8S**

N#C[C@@H]1C[C@@H](/N=C/c2nnns2)CC[C@]1(NN)Nc1ccccc1: 0.0
N#C[C@@H]1C[C@@H](/N=C/c2nnns2)CC[C@@]1(NN)Nc1ccccc1: 0.5
N#C[C@@H]1C[C@H](/N=C/c2nnns2)CC[C@@]1(NN)Nc1ccccc1: 1.7
N#C[C@@H]1C[C@@H](/N=C\c2nnns2)CC[C@]1(NN)Nc1ccccc1: 8.1

**C7H13NO2**

CO[C@@H]1CCC[C@H]1/C=N/O: 0.0
CO[C@@H]1CCC[C@@H]1/C=N/O: 0.0
CO[C@@H]1CCC[C@@H]1/C=N\O: 0.5
CO[C@@H]1CCC[C@H]1/C=N\O: 0.6

**C12H13ClO3**

O=C(/C=C(\O)c1ccc(Cl)cc1)CCCO: 0.0
O=C(/C=C(/O)c1ccc(Cl)cc1)CCCO: 12.4